**Computed conformers (gas phase, atoms numbered as in the SMILES, hydrogens last, machine-learned potential, ±0.004 eV)**

**CP(C)N1[C@@H]2C[C@@H](C#N)[C@@H]2[C@H](Sc2nc(F)ns2)S[C@@H]1C#N**

conformer	shape	ΔE (eV)
1	C1-P2-N4-C5 142°; C10-C11-S12-C13 151°; C11-S12-C13-N14 -13°	0.000
2	C1-P2-N4-C5 151°; C10-C11-S12-C13 70°; C11-S12-C13-N14 9°	0.057
3	C1-P2-N4-C5 -126°; C10-C11-S12-C13 70°; C11-S12-C13-N14 8°	0.084
4	C1-P2-N4-C5 150°; C10-C11-S12-C13 157°; C11-S12-C13-N14 -18°	0.091
5	C1-P2-N4-C5 -58°; C10-C11-S12-C13 -74°; C11-S12-C13-N14 21°	0.106

**CC(=O)OCNS(=O)(=O)c1cccc(C2CC2)c1**

conformer	shape	ΔE (eV)
1	C1-C2-O4-C5 -176°; C2-O4-C5-N6 64°; O4-C5-N6-S7 70°; C5-N6-S7-O8 175°; N6-S7-C10-C11 107°	0.000
2	C1-C2-O4-C5 -175°; C2-O4-C5-N6 64°; O4-C5-N6-S7 70°; C5-N6-S7-O8 175°; N6-S7-C10-C11 105°	0.044
3	C1-C2-O4-C5 -179°; C2-O4-C5-N6 67°; O4-C5-N6-S7 76°; C5-N6-S7-O8 -164°; N6-S7-C10-C11 -110°	0.199
4	C1-C2-O4-C5 -167°; C2-O4-C5-N6 110°; O4-C5-N6-S7 -70°; C5-N6-S7-O8 39°; N6-S7-C10-C11 96°	0.211

**CO[C@@](O)(COC(C)=O)C(=O)O**

conformer	shape	ΔE (eV)
1	C1-O2-C3-O4 61°; O2-C3-O4-H16 -111°; O2-C3-C5-O6 -2°; C3-C5-O6-C7 75°; C5-O6-C7-C8 -178°; hydrogen bond O4-H···O11 1.94 Å; hydrogen bond O12-H···O9 1.69 Å	0.000
2	C1-O2-C3-O4 60°; O2-C3-O4-H16 -116°; O2-C3-C5-O6 58°; C3-C5-O6-C7 -175°; C5-O6-C7-C8 180°; hydrogen bond O4-H···O11 1.99 Å	0.071
3	C1-O2-C3-O4 60°; O2-C3-O4-H16 -130°; O2-C3-C5-O6 57°; C3-C5-O6-C7 95°; C5-O6-C7-C8 -179°; hydrogen bond O4-H···O11 2.02 Å	0.108
4	C1-O2-C3-O4 59°; O2-C3-O4-H16 88°; O2-C3-C5-O6 179°; C3-C5-O6-C7 88°; C5-O6-C7-C8 178°; hydrogen bond O4-H···O9 2.04 Å	0.130
5	C1-O2-C3-O4 -56°; O2-C3-O4-H16 118°; O2-C3-C5-O6 172°; C3-C5-O6-C7 86°; C5-O6-C7-C8 173°; hydrogen bond O4-H···O9 1.84 Å; hydrogen bond O12-H···O4 1.91 Å	0.144

**O[C@@H](F)[C@@H](O)CC1CC1**

conformer	shape	ΔE (eV)
1	H10-O1-C2-F3 -79°; O1-C2-C4-O5 -54°; C2-C4-O5-H13 -66°; C2-C4-C6-C7 63°; C4-C6-C7-C8 -89°; hydrogen bond O1-H···O5 2.23 Å	0.000
2	H10-O1-C2-F3 -80°; O1-C2-C4-O5 -52°; C2-C4-O5-H13 -69°; C2-C4-C6-C7 175°; C4-C6-C7-C8 -154°; hydrogen bond O1-H···O5 2.20 Å	0.008
3	H10-O1-C2-F3 -80°; O1-C2-C4-O5 -54°; C2-C4-O5-H13 -65°; C2-C4-C6-C7 63°; C4-C6-C7-C8 78°; hydrogen bond O1-H···O5 2.22 Å	0.019
4	H10-O1-C2-F3 74°; O1-C2-C4-O5 59°; C2-C4-O5-H13 -56°; C2-C4-C6-C7 175°; C4-C6-C7-C8 -85°	0.074
5	H10-O1-C2-F3 -79°; O1-C2-C4-O5 -45°; C2-C4-O5-H13 -169°; C2-C4-C6-C7 -175°; C4-C6-C7-C8 -148°; hydrogen bond O1-H···O5 2.08 Å	0.102